# Conformers of CSc1ccnc(NC(=O)[C@@H]2C[C@@H](C(F)(F)F)CN2)c1, computed (gas phase, atoms numbered as in the SMILES, hydrogens last, ±0.1 kcal/mol)

{"conformer": "1", "shape": "C1-S2-C3-C4 -180°; N6-C7-N8-C9 177°; C7-N8-C9-O10 1°; N8-C9-C11-C12 140°; C12-C13-C14-F15 -60°; hydrogen bond N8-H···N19 2.11 Å", "energy_above_the_lowest_kcal_per_mol": 0.00}
{"conformer": "2", "shape": "C1-S2-C3-C4 0°; N6-C7-N8-C9 178°; C7-N8-C9-O10 0°; N8-C9-C11-C12 141°; C12-C13-C14-F15 61°; hydrogen bond N8-H···N19 2.13 Å", "energy_above_the_lowest_kcal_per_mol": 1.00}
{"conformer": "3", "shape": "C1-S2-C3-C4 0°; N6-C7-N8-C9 180°; C7-N8-C9-O10 -1°; N8-C9-C11-C12 128°; C12-C13-C14-F15 57°; hydrogen bond N8-H···N19 2.10 Å", "energy_above_the_lowest_kcal_per_mol": 2.16}
{"conformer": "4", "shape": "C1-S2-C3-C4 -1°; N6-C7-N8-C9 178°; C7-N8-C9-O10 0°; N8-C9-C11-C12 118°; C12-C13-C14-F15 57°; hydrogen bond N8-H···N19 2.10 Å", "energy_above_the_lowest_kcal_per_mol": 2.22}